Computed electron affinities of radicals (gas phase, 298.15 K, from a machine-learned potential, ±0.6 kcal/mol)

radical,anion,electron affinity (kcal/mol)
[NH]Cc1ccc2ccc(Cl)nc2c1,[NH-]Cc1ccc2ccc(Cl)nc2c1,33.1
[NH]Cc1ccc2ccc(N)nc2c1,[NH-]Cc1ccc2ccc(N)nc2c1,26.5
[NH]c1ccc2ccc(CN)cc2n1,[NH-]c1ccc2ccc(CN)cc2n1,55.3
[NH]Cc1ccc2ccc(O)nc2c1,[NH-]Cc1ccc2ccc(O)nc2c1,29.3
NCc1ccc2ccc([O])nc2c1,NCc1ccc2ccc([O-])nc2c1,69.1
[NH]Cc1ccc2ccc(S)cc2n1,[NH-]Cc1ccc2ccc(S)cc2n1,31.8
NCc1ccc2ccc([S])cc2n1,NCc1ccc2ccc([S-])cc2n1,62.0
[NH]Cc1ccc2ccc(S)nc2c1,[NH-]Cc1ccc2ccc(S)nc2c1,31.2
NCc1ccc2ccc([S])nc2c1,NCc1ccc2ccc([S-])nc2c1,65.7
[NH]Cc1ccc2ccc([N+](=O)[O-])cc2n1,[NH-]Cc1ccc2ccc([N+](=O)[O-])cc2n1,40.0